Calculated torsional profiles (gas phase, the rest relaxed at each angle, atoms numbered as in the SMILES, hydrogens last, ±0.4 kJ/mol)

C#CCC1C=COC=C1:

C2-C3-C4-C5 angle (degrees): relative energy (kJ/mol)
- 0: 20.4
- 30: 9.9
- 60: 0.0
- 90: 6.7
- 120: 14.5
- 150: 6.2
- 180: 0.1
- 210: 6.2
- 240: 14.5
- 270: 6.7
- 300: 0.0
- 330: 9.9

C#C[C@@H]1C=C1S(C)(=O)=O:

C4-C5-S6-C7 angle (degrees): relative energy (kJ/mol)
- 0: 5.5
- 30: 7.8
- 60: 12.3
- 90: 9.3
- 120: 5.6
- 150: 5.2
- 180: 6.6
- 210: 1.4
- 240: 0.0
- 270: 2.3
- 300: 7.6
- 330: 7.1

Cc1ccc(C[SiH3])cc1:

C4-C5-C6-Si7 angle (degrees): relative energy (kJ/mol)
- 0: 9.4
- 30: 7.5
- 60: 2.3
- 90: 0.0
- 120: 2.3
- 150: 7.3
- 180: 9.4
- 210: 7.3
- 240: 2.3
- 270: 0.0
- 300: 2.3
- 330: 7.5

CCC1(C)OCCO1:

C1-C2-C3-C4 angle (degrees): relative energy (kJ/mol)
- 0: 21.5
- 30: 9.2
- 60: 2.0
- 90: 8.8
- 120: 17.6
- 150: 6.6
- 180: 0.0
- 210: 6.6
- 240: 17.6
- 270: 8.8
- 300: 2.0
- 330: 9.2